Tautomeric equilibria, calculated (isolated molecules, 298.15 K, machine-learned potential, ±0.03 eV):

tautomer A: tautomer B, ΔH (A to B) (eV), ΔG (A to B) (eV)
C=C(O)N=c1ccc2ccc(Br)cc2[nH]1: CC(=O)Nc1ccc2ccc(Br)cc2n1, -1.239, -1.277
CC(=O)N=c1ccc2ccc(Br)cc2[nH]1: CC(=O)Nc1ccc2ccc(Br)cc2n1, -0.230, -0.250
C=C(O)Nc1ccc2ccc(Br)cc2n1: CC(=O)Nc1ccc2ccc(Br)cc2n1, -0.875, -0.913
CC(O)=Nc1ccc2ccc(Br)cc2n1: CC(=O)Nc1ccc2ccc(Br)cc2n1, -0.238, -0.271
CC(O)=Nc1ccc2ccc(Br)nc2c1: CC(=O)Nc1ccc2ccc(Br)nc2c1, -0.416, -0.441
CC(=O)N=c1ccc2ccc(Br)[nH]c-2c1: CC(=O)Nc1ccc2ccc(Br)nc2c1, -1.283, -1.285
C=C(O)Nc1ccc2ccc(Br)nc2c1: CC(=O)Nc1ccc2ccc(Br)nc2c1, -1.032, -1.056
C=C(O)N=c1ccc2ccc(Br)[nH]c-2c1: CC(=O)Nc1ccc2ccc(Br)nc2c1, -2.035, -2.065
CC(=O)N=c1ccc2ccc(C#N)[nH]c-2c1: CC(=O)Nc1ccc2ccc(C#N)nc2c1, -1.243, -1.240
CC(O)=Nc1ccc2ccc(C#N)nc2c1: CC(=O)Nc1ccc2ccc(C#N)nc2c1, -0.413, -0.435
C=C(O)Nc1ccc2ccc(C#N)nc2c1: CC(=O)Nc1ccc2ccc(C#N)nc2c1, -1.026, -1.052
C=C(O)N=c1ccc2ccc(C#N)[nH]c-2c1: CC(=O)Nc1ccc2ccc(C#N)nc2c1, -1.977, -2.003
C=C(O)N=c1ccc2ccc(C(=O)O)[nH]c-2c1: CC(=O)Nc1ccc2ccc(C(=O)O)nc2c1, -1.908, -1.933
CC(=O)N=c1ccc2ccc(C(=O)O)[nH]c-2c1: CC(=O)Nc1ccc2ccc(C(=O)O)nc2c1, -1.171, -1.167
CC(O)=Nc1ccc2ccc(C(=O)O)nc2c1: CC(=O)Nc1ccc2ccc(C(=O)O)nc2c1, -0.406, -0.427
C=C(O)Nc1ccc2ccc(C(=O)O)nc2c1: CC(=O)Nc1ccc2ccc(C(=O)O)nc2c1, -1.014, -1.038
C=C(O)N=c1ccc2ccc(C(C)(C)C)[nH]c-2c1: CC(=O)Nc1ccc2ccc(C(C)(C)C)nc2c1, -1.921, -1.956
CC(O)=Nc1ccc2ccc(C(C)(C)C)nc2c1: CC(=O)Nc1ccc2ccc(C(C)(C)C)nc2c1, -0.418, -0.442
CC(=O)N=c1ccc2ccc(C(C)(C)C)[nH]c-2c1: CC(=O)Nc1ccc2ccc(C(C)(C)C)nc2c1, -1.088, -1.097
C=C(O)Nc1ccc2ccc(C(C)(C)C)nc2c1: CC(=O)Nc1ccc2ccc(C(C)(C)C)nc2c1, -1.036, -1.065
C=C(O)Nc1ccc2ccc(C(F)(F)F)cc2n1: CC(=O)Nc1ccc2ccc(C(F)(F)F)cc2n1, -0.889, -0.927
CC(=O)N=c1ccc2ccc(C(F)(F)F)cc2[nH]1: CC(=O)Nc1ccc2ccc(C(F)(F)F)cc2n1, -0.257, -0.278
C=C(O)N=c1ccc2ccc(C(F)(F)F)cc2[nH]1: CC(=O)Nc1ccc2ccc(C(F)(F)F)cc2n1, -1.287, -1.321
CC(O)=Nc1ccc2ccc(C(F)(F)F)cc2n1: CC(=O)Nc1ccc2ccc(C(F)(F)F)cc2n1, -0.247, -0.280